Calculated reaction enthalpies from bond strengths (gas phase, 298.15 K, bond dissociation enthalpies in kcal/mol, ±0.6 kcal/mol)

COC(=O)CC(=C=O)c1ccccc1 + hydrogen, [H][H] → CC(=C=O)c1ccccc1 + methyl formate, COC=O
Broken: C-C in COC(=O)CC(=C=O)c1ccccc1 82.2, H-H in hydrogen, [H][H] 104.1
Formed: C-H in CC(=C=O)c1ccccc1 91.4, C-H in methyl formate, COC=O 99.4
ΔH = 186.3 - 190.8 = -4.5 kcal/mol

CCC1CN1 + water, O → ethanol, CCO + C1CN1
Broken: C-C in CCC1CN1 96.0, O-H in water, O 118.6
Formed: C-O in ethanol, CCO 93.9, C-H in C1CN1 104.8
ΔH = 214.6 - 198.7 = 15.9 kcal/mol

CC(C)(C)CC(N)CC(C)(C)C + methane, C → neopentane, CC(C)(C)C + CC(N)CC(C)(C)C
Broken: C-C in CC(C)(C)CC(N)CC(C)(C)C 84.0, C-H in methane, C 104.7
Formed: C-C in neopentane, CC(C)(C)C 87.6, C-H in CC(N)CC(C)(C)C 101.6
ΔH = 188.7 - 189.2 = -0.5 kcal/mol